One bond to hydrogen stretched or pressed: computed positions (Å) and forces (kJ/mol/Å, ±0.9); atoms in the order of the SMILES, hydrogens last

molecule                        bond     relaxed length (Å)  length (Å)  force on H, away from its neighbour (kJ/mol/Å)  energy above the relaxed shape (kJ/mol)
N#CCC[C@@H](O)[C@H](O)c1ccccc1  C14–H27  1.083               0.953       640.2                                           36.5
C=CC[C@@H](F)C[C@@H]1CO1        C1–H11   1.081               1.188       -269.1                                          16.0
C=CCO[C@@H](C=C)C(C)=O          C3–H15   1.091               1.419       -417.9                                          93.6
CC(=O)C/C=C(/O)Cc1ccc(N)cc1     C4–H20   1.090               1.198       -252.1                                          15.2
C=CC/C=N\CC(=O)OC               C3–H14   1.092               1.005       354.9                                           14.4
O=[N+]([O-])c1ccc(C(=S)CCO)cc1  C11–H20  1.092               1.005       351.8                                           14.1

**N#CCC[C@@H](O)[C@H](O)c1ccccc1**

atom  x (Å)   y (Å)   z (Å)   Fx (kJ/mol/Å)  Fy (kJ/mol/Å)  Fz (kJ/mol/Å)
N1    1.458   -1.028  2.921   -1.1           0.0            -0.4
C2    2.085   -0.645  2.027   -1.5           0.8            -0.4
C3    2.858   -0.142  0.894   1.6            0.1            -0.4
C4    2.007   0.491   -0.212  -1.7           -1.8           0.8
C5    1.249   -0.505  -1.079  0.8            2.6            -0.2
O6    2.162   -1.515  -1.461  -0.3           -1.6           -0.5
C7    0.014   -1.131  -0.431  0.7            -1.9           1.5
O8    -0.422  -2.085  -1.404  -1.3           0.4            1.5
C9    -1.052  -0.110  -0.129  -9.4           8.6            -7.7
C10   -1.755  0.496   -1.172  2.8            -3.1           -2.9
C11   -2.723  1.455   -0.902  1.7            -1.7           4.2
C12   -2.999  1.817   0.414   -1.9           1.7            0.4
C13   -2.307  1.212   1.456   -3.3           1.9            -9.8
C14   -1.338  0.250   1.186   -303.5         268.6          -466.6
H15   3.439   -0.964  0.480   -0.8           0.4            0.5
H16   3.556   0.599   1.283   -0.1           0.1            0.4
H17   2.693   1.030   -0.865  0.0            0.5            -0.5
H18   1.311   1.220   0.204   1.0            0.0            -0.8
H19   0.891   0.030   -1.967  -0.4           -0.1           -0.1
H20   1.638   -2.206  -1.880  1.0            0.7            0.7
H21   0.303   -1.648  0.487   -0.1           -0.5           -0.4
H22   -1.176  -2.558  -1.045  1.0            0.7            -0.6
H23   -1.551  0.201   -2.193  -0.9           1.0            1.4
H24   -3.264  1.917   -1.715  -1.2           1.3            -1.6
H25   -3.754  2.561   0.623   -0.1           0.6            -0.2
H26   -2.524  1.481   2.480   0.4            0.2            0.7
H27   -0.866  -0.166  1.902   316.4          -279.2         481.4

**C=CC[C@@H](F)C[C@@H]1CO1**

atom  x (Å)   y (Å)   z (Å)   Fx (kJ/mol/Å)  Fy (kJ/mol/Å)  Fz (kJ/mol/Å)
C1    0.452   1.470   2.033   146.1          46.5           196.1
C2    -0.417  0.461   2.058   6.5            0.8            13.6
C3    -1.332  0.113   0.924   0.1            -0.8           -4.0
C4    -0.933  -1.198  0.266   0.2            2.0            -0.2
F5    -1.973  -1.594  -0.582  -0.4           0.1            0.4
C6    0.336   -1.131  -0.560  1.7            -4.0           -2.5
C7    0.251   -0.156  -1.698  -0.5           -0.6           0.9
C8    1.449   0.482   -2.235  2.3            -0.8           -1.2
O9    0.555   1.213   -1.392  -0.4           1.8            0.7
H10   0.546   2.100   1.159   6.3            5.0            4.1
H11   1.153   1.702   2.964   -158.7         -52.7          -210.8
H12   -0.478  -0.166  2.941   -0.7           -1.1           -0.1
H13   -2.352  -0.013  1.293   0.3            1.0            0.6
H14   -1.336  0.909   0.181   -0.5           0.2            -0.1
H15   -0.839  -1.980  1.022   -0.2           -0.6           0.4
H16   0.537   -2.127  -0.963  -0.9           2.8            1.4
H17   1.169   -0.854  0.088   0.4            0.4            0.6
H18   -0.600  -0.271  -2.358  -0.5           -0.5           -0.5
H19   2.409   0.254   -1.788  -1.0           0.5            0.0
H20   1.470   0.806   -3.267  -0.4           -0.1           0.7

**C=CCO[C@@H](C=C)C(C)=O**

atom  x (Å)   y (Å)   z (Å)   Fx (kJ/mol/Å)  Fy (kJ/mol/Å)  Fz (kJ/mol/Å)
C1    1.494   -2.030  1.443   5.9            5.2            -0.5
C2    0.323   -2.402  0.934   -11.2          -13.4          -35.6
C3    -0.395  -1.671  -0.163  16.8           -174.0         -270.3
O4    0.224   -0.454  -0.524  -2.6           -42.8          -14.5
C5    -0.111  0.601   0.348   -9.7           5.2            5.6
C6    0.908   1.697   0.241   -0.4           -1.8           0.8
C7    1.951   1.666   -0.583  2.6            -1.2           -2.6
C8    -1.481  1.206   0.016   -1.0           -1.6           -4.5
C9    -1.942  1.110   -1.411  1.5            1.3            1.1
O10   -2.112  1.767   0.881   -1.0           1.6            3.3
H11   1.964   -2.603  2.229   -2.7           1.7            0.6
H12   2.006   -1.150  1.080   1.2            -1.0           -0.8
H13   -0.178  -3.290  1.304   -0.4           3.2            -2.5
H14   -1.439  -1.502  0.133   0.7            -15.6          -28.0
H15   -0.420  -2.470  -1.335  1.9            233.9          346.4
H16   -0.160  0.255   1.385   0.1            0.5            1.6
H17   0.725   2.549   0.884   -0.8           -0.4           0.0
H18   2.649   2.490   -0.621  -1.1           -1.2           0.1
H19   2.126   0.814   -1.225  0.3            1.5            0.5
H20   -2.151  0.072   -1.667  -0.1           -1.2           -0.2
H21   -2.836  1.712   -1.541  -0.1           0.3            0.1
H22   -1.148  1.445   -2.078  0.2            -0.3           -0.5

**CC(=O)C/C=C(/O)Cc1ccc(N)cc1**

atom  x (Å)   y (Å)   z (Å)   Fx (kJ/mol/Å)  Fy (kJ/mol/Å)  Fz (kJ/mol/Å)
C1    -3.613  1.520   0.954   1.1            -1.0           1.3
C2    -2.734  0.403   1.454   -16.0          5.1            -4.2
O3    -1.833  0.598   2.243   2.4            -4.7           1.1
C4    -2.999  -0.977  0.883   -219.2         -38.0          -9.7
C5    -2.426  -1.049  -0.510  -15.0          0.4            0.0
C6    -1.140  -1.292  -0.780  5.2            -1.8           0.1
O7    -0.750  -1.360  -2.088  0.6            0.3            1.4
C8    -0.055  -1.558  0.228   0.3            0.3            -2.4
C9    1.152   -0.687  -0.022  -0.5           0.2            1.9
C10   1.169   0.641   0.410   1.9            -0.3           -1.9
C11   2.251   1.464   0.140   -4.3           -1.5           1.0
C12   3.352   0.984   -0.576  2.3            1.3            -0.8
N13   4.410   1.836   -0.901  1.0            -1.8           -0.7
C14   3.343   -0.341  -1.008  -1.1           -0.2           0.3
C15   2.254   -1.162  -0.729  0.9            -0.3           -0.8
H16   -3.687  1.482   -0.132  0.2            0.2            -0.4
H17   -3.221  2.480   1.274   0.3            -0.3           -0.6
H18   -4.618  1.384   1.355   0.6            0.0            -0.3
H19   -2.552  -1.710  1.551   -8.4           -2.0           -0.2
H20   -4.180  -1.176  0.839   248.4          41.6           11.3
H21   -3.084  -0.864  -1.348  1.3            0.2            0.0
H22   0.200   -1.202  -2.127  -1.9           -0.1           0.1
H23   0.237   -2.609  0.146   -0.4           -0.1           0.5
H24   -0.435  -1.385  1.231   0.0            0.0            1.2
H25   0.328   1.026   0.974   -0.1           0.2            0.5
H26   2.245   2.490   0.484   0.9            0.4            0.2
H27   4.526   2.609   -0.269  0.0            0.5            0.6
H28   5.284   1.365   -1.067  -0.9           0.6            0.2
H29   4.188   -0.731  -1.561  0.1            0.2            0.2
H30   2.276   -2.195  -1.054  0.0            0.3            0.0

**C=CC/C=N\CC(=O)OC**

atom  x (Å)   y (Å)   z (Å)   Fx (kJ/mol/Å)  Fy (kJ/mol/Å)  Fz (kJ/mol/Å)
C1    2.926   2.021   -0.946  -2.7           0.7            -2.6
C2    1.938   1.221   -0.548  0.2            -7.1           9.7
C3    0.598   1.150   -1.221  15.5           -233.1         235.6
C4    0.419   -0.195  -1.878  -3.3           -6.5           7.5
N5    -0.481  -1.077  -1.703  -0.5           0.8            -1.6
C6    -1.532  -0.830  -0.737  0.4            -2.5           0.7
C7    -1.060  -1.017  0.690   1.1            -0.1           -0.3
O8    0.073   -0.896  1.074   0.2            0.1            0.1
O9    -2.094  -1.302  1.492   -1.1           -0.4           0.7
C10   -1.751  -1.430  2.878   -1.1           0.4            -0.3
H11   2.802   2.693   -1.786  1.0            -0.5           0.3
H12   3.880   2.028   -0.440  0.1            0.4            0.3
H13   2.076   0.552   0.293   1.6            1.1            -0.9
H14   0.551   1.855   -1.936  -15.1          249.4          -252.1
H15   -0.191  1.344   -0.497  0.0            -4.1           5.3
H16   1.187   -0.444  -2.607  1.3            -0.1           -2.1
H17   -2.350  -1.524  -0.917  1.5            1.2            0.1
H18   -1.948  0.180   -0.798  -0.3           0.7            -0.2
H19   -1.332  -0.499  3.250   0.2            -0.7           -0.1
H20   -1.025  -2.227  3.012   0.6            0.0            0.2
H21   -2.679  -1.665  3.387   0.4            0.4            -0.5

**O=[N+]([O-])c1ccc(C(=S)CCO)cc1**

atom  x (Å)   y (Å)   z (Å)   Fx (kJ/mol/Å)  Fy (kJ/mol/Å)  Fz (kJ/mol/Å)
O1    1.865   -4.450  1.157   -0.7           -1.3           0.3
N2    2.245   -3.289  1.127   -2.2           0.5            -1.4
O3    3.373   -2.916  1.409   2.5            0.6            0.9
C4    1.271   -2.267  0.720   2.7            2.0            0.6
C5    -0.018  -2.661  0.398   -3.2           -1.1           -0.8
C6    -0.927  -1.691  0.009   1.1            -2.1           -0.5
C7    -0.557  -0.342  -0.042  -2.3           0.4            -0.2
C8    -1.535  0.684   -0.466  -3.1           1.1            -1.9
S9    -2.735  0.342   -1.515  1.6            0.4            0.9
C10   -1.403  2.083   0.097   6.9            -0.6           8.1
C11   -0.929  3.084   -0.941  195.5          17.1           268.0
O12   0.400   2.735   -1.303  9.5            -1.0           -0.3
C13   0.750   0.022   0.301   3.5            -0.3           1.0
C14   1.676   -0.943  0.671   0.6            0.8            -0.3
H15   -0.290  -3.703  0.454   0.1            0.8            0.0
H16   -1.937  -1.967  -0.258  0.1            0.6            0.3
H17   -0.727  2.100   0.951   -1.5           -0.4           0.4
H18   -2.389  2.395   0.437   -1.2           -0.1           0.1
H19   -0.961  4.089   -0.512  3.3            -1.8           5.3
H20   -1.542  3.047   -1.736  -211.5         -13.8          -280.8
H21   0.671   3.279   -2.044  -0.3           -0.9           0.2
H22   1.059   1.054   0.231   -0.2           -0.1           0.1
H23   2.694   -0.684  0.919   -1.4           -0.7           -0.1